Calculated positions (Å), relaxed molecules. Atoms in no particular order

16
C6H6BrNOS
H 0.734 2.407 -3.060
S -2.175 0.021 -0.354
H -3.645 -1.339 1.028
H 0.651 -1.148 1.553
C 0.507 0.671 -0.653
C 1.916 0.654 -0.167
C -0.319 -0.922 1.139
H -1.594 -2.190 2.430
H 2.465 1.516 -0.520
C -0.511 -0.073 0.078
N 0.119 1.321 -1.693
C -2.612 -1.068 0.891
Br 2.852 -0.908 -0.867
C -1.531 -1.495 1.607
O 1.174 1.977 -2.323
H 1.966 0.575 0.912

Bonds of each atom but hydrogen, with their lengths:
S2: C10 1.722, C12 1.711
C5: C6 1.491, C10 1.457, N11 1.286
C6: C5 1.491, H9 1.081, Br13 1.951, H16 1.083
C7: H4 1.079, C10 1.372, C14 1.420
C10: S2 1.722, C5 1.457, C7 1.372
N11: C5 1.286, O15 1.393
C12: S2 1.711, H3 1.077, C14 1.365
Br13: C6 1.951
C14: C7 1.420, H8 1.079, C12 1.365
O15: H1 0.960, N11 1.393

Double bond: C5=N11
Aromatic bonds: S2:C10, S2:C12, C7:C10, C7:C14, C12:C14

SMILES: O/N=C(\CBr)c1cccs1

Atoms in the order of the SMILES: O15, N11, C5, C6, Br13, C10, C7, C14, C12, S2

---

20
C9H8F2O
H -2.368 -0.242 0.336
C -1.765 0.505 -0.171
F -4.194 2.875 -0.129
H -0.365 -1.488 0.939
C 3.765 -1.713 0.747
H 2.001 -2.835 1.587
H -1.821 2.317 -1.273
O 2.492 -0.107 -0.144
H -4.357 0.892 -0.199
H 4.631 -2.284 1.029
C -3.849 1.699 -0.725
C 0.247 -0.749 0.436
H 0.283 1.042 -0.666
C 1.662 -0.996 0.474
C -2.376 1.544 -0.754
C -0.334 0.305 -0.165
H 4.537 0.039 -0.402
C 2.397 -2.000 1.037
F -4.349 1.758 -1.992
C 3.761 -0.561 0.034

Bonds of each atom but hydrogen, with their lengths:
C2: H1 1.086, C15 1.339, C16 1.445
F3: C11 1.363
C5: H10 1.075, C18 1.428, C20 1.355
O8: C14 1.364, C20 1.359
C11: F3 1.363, H9 1.089, C15 1.481, F19 1.363
C12: H4 1.083, C14 1.437, C16 1.345
C14: O8 1.364, C12 1.437, C18 1.366
C15: C2 1.339, H7 1.084, C11 1.481
C16: C2 1.445, C12 1.345, H13 1.084
C18: C5 1.428, H6 1.075, C14 1.366
F19: C11 1.363
C20: C5 1.355, O8 1.359, H17 1.073

Double bonds: C2=C15, C12=C16
Aromatic bonds: C5:C18, C5:C20, O8:C14, O8:C20, C14:C18

SMILES: FC(F)/C=C/C=C/c1ccco1

Atoms in the order of the SMILES: F19, C11, F3, C15, C2, C16, C12, C14, C18, C5, C20, O8

---

20
C5H7F3N2O3
F 0.318 -0.752 3.285
N -2.170 0.234 -2.232
H -1.381 0.312 -2.852
O 0.763 0.485 -2.721
H -0.293 -1.459 -1.618
H 1.176 1.490 0.837
O 1.480 -0.477 1.407
C 1.511 -0.479 2.750
O -2.844 -0.254 -0.116
H 1.763 1.471 -1.249
C -2.000 -0.278 -0.991
N 0.359 0.164 -0.508
H -0.281 0.619 1.402
H -0.673 -1.526 0.120
F 2.367 -1.399 3.145
C 1.004 0.740 -1.557
C -0.621 -0.884 -0.754
C 0.641 0.544 0.827
F 1.893 0.703 3.246
H -3.011 0.747 -2.419

Bonds of each atom but hydrogen, with their lengths:
F1: C8 1.336
N2: H3 1.006, C11 1.353, H20 1.003
O4: C16 1.216
O7: C8 1.343, C18 1.443
C8: F1 1.336, O7 1.343, F15 1.317, F19 1.338
O9: C11 1.216
C11: N2 1.353, O9 1.216, C17 1.525
N12: C16 1.359, C17 1.456, C18 1.416
F15: C8 1.317
C16: O4 1.216, H10 1.098, N12 1.359
C17: H5 1.088, C11 1.525, N12 1.456, H14 1.086
C18: H6 1.087, O7 1.443, N12 1.416, H13 1.089
F19: C8 1.338

Double bonds: O4=C16, O9=C11

SMILES: NC(=O)CN(C=O)COC(F)(F)F

Atoms in the order of the SMILES: N2, C11, O9, C17, N12, C16, O4, C18, O7, C8, F19, F1, F15

---

30
C12H14O4
H -1.491 3.213 -2.238
C -0.657 2.992 -1.578
H 0.977 -1.334 1.707
H 0.722 1.274 -0.183
C -2.723 -0.176 0.581
C 1.044 -1.830 -1.657
H -3.373 -1.029 0.749
O -1.127 2.101 -0.591
H 0.154 2.541 -2.157
H 0.260 2.665 0.827
H 2.679 -2.679 -2.735
O -1.995 2.420 2.701
C 3.097 -2.572 -0.630
H -1.145 -1.276 1.559
H -0.298 3.922 -1.126
C 0.554 -1.450 -0.408
C -0.709 0.836 1.369
H 3.204 -2.327 1.497
H 0.019 0.701 2.167
C 2.308 -2.387 -1.764
H -2.860 0.222 -0.422
C -1.248 -0.485 0.813
C 1.333 -1.627 0.731
H 0.418 -1.682 -2.525
C -1.954 1.481 1.964
H 4.081 -3.007 -0.714
O -0.699 -0.908 -0.415
C -0.113 1.765 0.327
O -3.062 0.828 1.545
C 2.603 -2.192 0.608

Bonds of each atom but hydrogen, with their lengths:
C2: H1 1.086, O8 1.410, H9 1.094, H15 1.095
C5: H7 1.086, H21 1.088, C22 1.525, O29 1.433
C6: C16 1.394, C20 1.385, H24 1.080
O8: C2 1.410, C28 1.408
O12: C25 1.194
C13: C20 1.394, H26 1.079, C30 1.386
C16: C6 1.394, C23 1.391, O27 1.365
C17: H19 1.089, C22 1.531, C25 1.523, C28 1.518
C20: C6 1.385, H11 1.080, C13 1.394
C22: C5 1.525, H14 1.092, C17 1.531, O27 1.410
C23: H3 1.079, C16 1.391, C30 1.395
C25: O12 1.194, C17 1.523, O29 1.353
O27: C16 1.365, C22 1.410
C28: H4 1.095, O8 1.408, H10 1.095, C17 1.518
O29: C5 1.433, C25 1.353
C30: C13 1.386, H18 1.082, C23 1.395

Double bond: O12=C25
Aromatic bonds: C6:C16, C6:C20, C13:C20, C13:C30, C16:C23, C23:C30

SMILES: COC[C@H]1C(=O)OC[C@H]1Oc1ccccc1

Atoms in the order of the SMILES: C2, O8, C28, C17, C25, O12, O29, C5, C22, O27, C16, C6, C20, C13, C30, C23

---

34
C17H16O
H 2.298 4.612 0.425
H -1.584 -5.117 0.013
C 0.025 0.647 -1.632
H -1.199 -0.974 -2.459
H 3.938 3.786 -1.288
C 2.829 2.484 0.121
C 1.709 2.208 -0.810
C -0.669 -0.643 -1.575
C 0.230 2.847 -2.611
H -0.099 3.581 -3.333
C 1.265 3.154 -1.738
H 4.970 3.078 0.036
C -2.648 -4.985 1.888
H 3.082 1.652 0.765
C -3.074 -2.757 2.680
H -3.672 -4.534 3.723
C -0.386 1.602 -2.564
H -3.493 -2.085 3.415
C 1.086 0.963 -0.776
H 1.733 4.128 -1.792
H -2.388 -1.158 1.410
C -3.179 -4.131 2.852
C -0.711 -1.417 -0.489
H -1.195 1.368 -3.244
C 3.983 3.361 -0.296
C -2.442 -2.227 1.557
C 3.007 3.854 0.726
O -1.290 -2.655 -0.533
H -0.265 -1.148 0.461
C -2.008 -4.472 0.770
C -1.906 -3.095 0.612
H 1.453 0.216 -0.083
H -2.726 -6.056 2.011
H 3.328 3.911 1.755

Bonds of each atom but hydrogen, with their lengths:
C3: C8 1.466, C17 1.396, C19 1.399
C6: C7 1.482, H14 1.082, C25 1.508, C27 1.508
C7: C6 1.482, C11 1.398, C19 1.393
C8: C3 1.466, H4 1.083, C23 1.334
C9: H10 1.081, C11 1.388, C17 1.390
C11: C7 1.398, C9 1.388, H20 1.082
C13: C22 1.393, C30 1.387, H33 1.081
C15: H18 1.080, C22 1.389, C26 1.393
C17: C3 1.396, C9 1.390, H24 1.082
C19: C3 1.399, C7 1.393, H32 1.083
C22: C13 1.393, C15 1.389, H16 1.079
C23: C8 1.334, O28 1.367, H29 1.083
C25: H5 1.080, C6 1.508, H12 1.079, C27 1.497
C26: C15 1.393, H21 1.080, C31 1.391
C27: H1 1.081, C6 1.508, C25 1.497, H34 1.079
O28: C23 1.367, C31 1.373
C30: H2 1.081, C13 1.387, C31 1.390
C31: C26 1.391, O28 1.373, C30 1.390

Double bond: C8=C23
Aromatic bonds: C3:C17, C3:C19, C7:C11, C7:C19, C9:C11, C9:C17, C13:C22, C13:C30, C15:C22, C15:C26, C26:C31, C30:C31

SMILES: C(=C\c1cccc(C2CC2)c1)/Oc1ccccc1

Atoms in the order of the SMILES: C23, C8, C3, C17, C9, C11, C7, C6, C27, C25, C19, O28, C31, C26, C15, C22, C13, C30

---

20
C7H11NO
H 3.502 0.076 -0.806
H 3.598 -1.232 0.369
C -1.529 1.385 -0.095
H -2.996 -0.825 -1.997
C 1.250 -0.447 1.581
C 2.953 -0.758 -0.366
H -3.394 -0.441 -0.307
H -2.288 1.420 0.693
H 0.741 0.576 -1.385
C -0.339 0.655 0.420
H -1.826 -1.174 -0.702
O -2.058 0.810 -1.279
C 1.696 -0.304 0.290
H 2.755 -1.483 -1.157
H 1.791 -0.934 2.374
H -0.675 0.216 2.529
N 0.726 0.377 -0.400
H -1.276 2.410 -0.370
C -2.592 -0.478 -1.051
C -0.041 0.152 1.662

Bonds of each atom but hydrogen, with their lengths:
C3: H8 1.095, C10 1.488, O12 1.419, H18 1.091
C5: C13 1.373, H15 1.076, C20 1.425
C6: H1 1.091, H2 1.087, C13 1.489, H14 1.091
C10: C3 1.488, N17 1.373, C20 1.373
O12: C3 1.419, C19 1.413
C13: C5 1.373, C6 1.489, N17 1.371
N17: H9 1.005, C10 1.373, C13 1.371
C19: H4 1.086, H7 1.095, H11 1.092, O12 1.413
C20: C5 1.425, C10 1.373, H16 1.076

Aromatic bonds: C5:C13, C5:C20, C10:N17, C10:C20, C13:N17

SMILES: COCc1ccc(C)[nH]1

Atoms in the order of the SMILES: C19, O12, C3, C10, C20, C5, C13, C6, N17

---

19
C8H9NO
H 1.069 -1.865 -0.941
H -0.640 -0.329 1.590
H -2.661 0.898 -0.432
O 1.884 0.893 -1.826
N -5.394 1.932 1.475
C -0.999 -0.032 0.611
C -0.245 -0.248 -0.475
H -2.739 0.524 2.615
H -0.607 0.070 -1.446
H 3.893 -0.439 0.034
H 1.424 -1.084 0.582
C -4.350 1.432 1.533
H 3.645 -1.628 -1.234
C 3.581 -0.565 -1.003
C 1.099 -0.890 -0.442
C -3.068 0.812 1.626
C -2.301 0.595 0.544
H 4.241 0.001 -1.653
C 2.166 -0.077 -1.161

Bonds of each atom but hydrogen, with their lengths:
O4: C19 1.209
N5: C12 1.159
C6: H2 1.084, C7 1.340, C17 1.447
C7: C6 1.340, H9 1.084, C15 1.490
C12: N5 1.159, C16 1.427
C14: H10 1.090, H13 1.090, H18 1.086, C19 1.505
C15: H1 1.096, C7 1.490, H11 1.092, C19 1.522
C16: H8 1.081, C12 1.427, C17 1.344
C17: H3 1.084, C6 1.447, C16 1.344
C19: O4 1.209, C14 1.505, C15 1.522

Double bonds: O4=C19, C6=C7, C16=C17
Triple bond: N5#C12

SMILES: CC(=O)C/C=C/C=C/C#N

Atoms in the order of the SMILES: C14, C19, O4, C15, C7, C6, C17, C16, C12, N5

---

23
C8H13NO
C 1.813 1.794 -0.832
H 3.010 -1.758 0.427
C -2.676 0.779 0.422
C -0.214 -0.288 -0.869
H 2.540 2.527 -0.495
C -0.216 0.937 0.010
O 2.210 -1.697 -0.097
C -1.363 1.063 1.000
H 1.532 2.049 -1.856
H 1.158 -0.855 1.480
H -4.704 0.337 -0.487
C -0.159 -1.587 -0.059
N 0.650 1.867 0.045
H -1.333 2.072 1.406
H -1.193 0.373 1.830
H 0.619 -0.257 -1.564
C -3.752 0.537 -0.065
H 1.064 -2.622 1.367
H 2.280 0.808 -0.837
H -0.193 -2.434 -0.744
H -1.032 -1.664 0.592
H -1.136 -0.280 -1.453
C 1.092 -1.699 0.784

Bonds of each atom but hydrogen, with their lengths:
C1: H5 1.086, H9 1.092, N13 1.458, H19 1.091
C3: C8 1.462, C17 1.206
C4: C6 1.508, C12 1.532, H16 1.085, H22 1.091
C6: C4 1.508, C8 1.520, N13 1.271
O7: H2 0.958, C23 1.423
C8: C3 1.462, C6 1.520, H14 1.088, H15 1.093
C12: C4 1.532, H20 1.090, H21 1.092, C23 1.513
N13: C1 1.458, C6 1.271
C17: C3 1.206, H11 1.060
C23: O7 1.423, H10 1.096, C12 1.513, H18 1.092

Double bond: C6=N13
Triple bond: C3#C17

SMILES: C#CC/C(CCCO)=N/C

Atoms in the order of the SMILES: C17, C3, C8, C6, C4, C12, C23, O7, N13, C1